**Reaction energies, computed (gas phase, 298.15 K, from a machine-learned potential, ±3 kJ/mol)**

{"reaction": "ethane, CC + CCc1nccc(F)n1 -> CC(C)c1nccc(F)n1 + methane, C", "type": "reverse of the exchange of groups with methane", "reaction_enthalpy_kj_per_mol": -17.1, "gibbs_energy_of_reaction_kj_per_mol": -12.0}
{"reaction": "CC(C)(Cl)c1nccc(F)n1 + hydrogen chloride, Cl -> CC(C)c1nccc(F)n1 + chlorine, ClCl", "type": "reverse of the chlorination of a saturated carbon", "reaction_enthalpy_kj_per_mol": 124.5, "gibbs_energy_of_reaction_kj_per_mol": 120.0}